Computed conformers (gas phase, atoms numbered as in the SMILES, hydrogens last, machine-learned potential, ±0.4 kJ/mol):

**OB(O)[C@@H]1CC[C@H]2CCCN[C@H]2CC1**

conformer	shape	relative energy (kJ/mol)
1	H15-O1-B2-O3 -1°; O1-B2-O3-H16 -179°; O1-B2-C4-C5 159°; C6 on C7 axial; C13 on C12 equatorial	0.00
2	H15-O1-B2-O3 0°; O1-B2-O3-H16 0°; O1-B2-C4-C5 123°; C6 on C7 axial; C13 on C12 equatorial	13.54
3	H15-O1-B2-O3 0°; O1-B2-O3-H16 1°; O1-B2-C4-C5 39°; C6 on C7 axial; C13 on C12 equatorial	14.17
4	H15-O1-B2-O3 -1°; O1-B2-O3-H16 1°; O1-B2-C4-C5 19°; C6 on C7 equatorial; C13 on C12 axial	17.30

**OB(O)[C@@H]1CC[C@@H]2CCN[C@@H]2C1**

conformer	shape	relative energy (kJ/mol)
1	H13-O1-B2-O3 -5°; O1-B2-O3-H14 -177°; O1-B2-C4-C5 -10°; B2 on C4 axial; C8 on C7 equatorial; N10 on C11 axial	0.00
2	H13-O1-B2-O3 0°; O1-B2-O3-H14 180°; O1-B2-C4-C5 -180°; B2 on C4 equatorial; C8 on C7 axial; N10 on C11 equatorial	9.12
3	H13-O1-B2-O3 -180°; O1-B2-O3-H14 -179°; O1-B2-C4-C5 125°; B2 on C4 equatorial; C8 on C7 axial; N10 on C11 equatorial	17.03
4	H13-O1-B2-O3 1°; O1-B2-O3-H14 0°; O1-B2-C4-C5 -166°; B2 on C4 equatorial; C8 on C7 axial; N10 on C11 equatorial	21.39

**OB(O)[C@@H]1CC[C@@H]2CCN[C@H]2C1**

conformer	shape	relative energy (kJ/mol)
1	H13-O1-B2-O3 -179°; O1-B2-O3-H14 -1°; O1-B2-C4-C5 -21°; B2 on C4 axial; C8 on C7 equatorial; N10 on C11 equatorial	0.00
2	H13-O1-B2-O3 -1°; O1-B2-O3-H14 1°; O1-B2-C4-C5 161°; B2 on C4 axial; C8 on C7 equatorial; N10 on C11 equatorial	11.67

**OB(O)[C@@H]1CC[C@H]2CCN[C@@H]2C1**

conformer	shape	relative energy (kJ/mol)
1	H13-O1-B2-O3 -180°; O1-B2-O3-H14 0°; O1-B2-C4-C5 -4°; B2 on C4 equatorial; C8 on C7 equatorial; N10 on C11 equatorial	0.00
2	H13-O1-B2-O3 0°; O1-B2-O3-H14 -180°; O1-B2-C4-C5 19°; B2 on C4 equatorial; C8 on C7 equatorial; N10 on C11 equatorial	2.14
3	H13-O1-B2-O3 180°; O1-B2-O3-H14 -180°; O1-B2-C4-C5 133°; B2 on C4 equatorial; C8 on C7 equatorial; N10 on C11 equatorial	10.28
4	H13-O1-B2-O3 0°; O1-B2-O3-H14 1°; O1-B2-C4-C5 14°; B2 on C4 equatorial; C8 on C7 equatorial; N10 on C11 equatorial	12.79
5	H13-O1-B2-O3 0°; O1-B2-O3-H14 1°; O1-B2-C4-C5 46°; B2 on C4 equatorial; C8 on C7 equatorial; N10 on C11 equatorial	13.92

**OB(O)[C@@H]1CC[C@@H]2S[C@@H]3N[C@@H]3[C@@H]2C1**

conformer	shape	relative energy (kJ/mol)
1	H14-O1-B2-O3 -3°; O1-B2-O3-H15 -178°; O1-B2-C4-C5 -24°; B2 on C4 axial; S8 on C7 equatorial; C11 on C12 axial	0.00
2	H14-O1-B2-O3 -176°; O1-B2-O3-H15 -177°; O1-B2-C4-C5 165°; B2 on C4 axial; S8 on C7 equatorial; C11 on C12 axial	7.79
3	H14-O1-B2-O3 -6°; O1-B2-O3-H15 0°; O1-B2-C4-C5 -25°; B2 on C4 axial; S8 on C7 equatorial; C11 on C12 axial	8.41
4	H14-O1-B2-O3 1°; O1-B2-O3-H15 -1°; O1-B2-C4-C5 105°	21.67

**OB(O)[C@@H]1CCC[C@@](Cl)(C(F)F)N1**

conformer	shape	relative energy (kJ/mol)
1	H14-O1-B2-O3 9°; O1-B2-O3-H15 -3°; O1-B2-C4-C5 177°; C7-C8-C10-F11 174°; B2 on C4 axial; Cl9 on C8 axial; C10 on C8 equatorial	0.00
2	H14-O1-B2-O3 9°; O1-B2-O3-H15 -3°; O1-B2-C4-C5 178°; C7-C8-C10-F11 64°; B2 on C4 axial; Cl9 on C8 axial; C10 on C8 equatorial	5.40
3	H14-O1-B2-O3 177°; O1-B2-O3-H15 172°; O1-B2-C4-C5 -69°; C7-C8-C10-F11 66°; B2 on C4 axial; Cl9 on C8 axial; C10 on C8 equatorial	8.53